Reaction energies (calculated, isolated molecules, 298.15 K, machine-learned potential, ±0.7 kcal/mol)

| reaction | type | reaction enthalpy (kcal/mol) | Gibbs energy of reaction (kcal/mol) |
| --- | --- | --- | --- |
| CSc1cccc(NCC(C)C)c1 + ClCl ⇌ CSc1ccc(Cl)c(NCC(C)C)c1 + Cl | chlorination of the aromatic ring | -30.8 | -30.2 |
| CSc1cccc(NCC(C)C)c1 + C ⇌ CC + CCCNc1cccc(SC)c1 | exchange of groups with methane | 4.6 | 3.0 |
| CSc1cccc(NCC(C)C)c1 + ClCl ⇌ CC(C)CNc1cccc(SCCl)c1 + Cl | chlorination of a saturated carbon | -27.0 | -26.2 |
| CSc1cccc(NCC(C)C)c1 + O[N+](=O)[O-] ⇌ CSc1cc(NCC(C)C)cc([N+](=O)[O-])c1 + O | nitration of the aromatic ring with nitric acid | -31.7 | -30.2 |
| CC(CCC(N)=O)Cc1ccccc1 + ClCl ⇌ CC(CCC(N)=O)Cc1ccc(Cl)cc1 + Cl | chlorination of the aromatic ring | -29.0 | -29.6 |
| CC(CCC(N)=O)Cc1ccccc1 + C ⇌ CC(C)Cc1ccccc1 + CCC(N)=O | exchange of groups with methane | 3.6 | -1.0 |
| CC(CCC(N)=O)Cc1ccccc1 + O ⇌ CC(CCC(=O)O)Cc1ccccc1 + N | hydrolysis of the C(=O)-N bond | 1.4 | 0.6 |
| CC(CCC(N)=O)Cc1ccccc1 + C ⇌ CC(C)CCC(N)=O + Cc1ccccc1 | exchange of groups with methane | 4.2 | -0.3 |
| O=C1CC(Cl)CCN1F + ClCl ⇌ O=C1CC(Cl)C(Cl)CN1F + Cl | chlorination of a saturated carbon | -27.5 | -26.9 |
| O=C1CC(Cl)CCN1F ⇌ O=C1C=CCCN1F + Cl | loss of hydrogen chloride | 13.0 | 2.2 |
| O=C1CC(Cl)CCN1F + O ⇌ O=C1CC(O)CCN1F + Cl | exchange of chlorine for hydroxyl | 3.8 | 4.2 |
| O=C1CC(Cl)CCN1F + ClCl ⇌ O=C1CC(Cl)(Cl)CCN1F + Cl | chlorination of a saturated carbon | -27.4 | -26.6 |
| CC=CCOC + C=CC=C ⇌ COCC1CC=CCC1C | Diels-Alder reaction with 1,3-butadiene | -39.8 | -24.5 |
| CC=CCOC + Cl ⇌ CCC(Cl)COC | addition of hydrogen chloride to the C=C bond | -16.1 | -5.3 |
| CC=CCOC + Cl ⇌ COCCC(C)Cl | addition of hydrogen chloride to the C=C bond | -17.4 | -6.4 |
| CC=CCOC + BrBr ⇌ COCC(Br)C(C)Br | addition of bromine to the C=C bond | -30.0 | -18.1 |
| CC#CC1CCC1CN + ClCl ⇌ CC#CC1CCC1C(N)Cl + Cl | chlorination of a saturated carbon | -36.5 | -35.7 |
| CC#CC1CCC1CN + [H][H] ⇌ CC=CC1CCC1CN | hydrogenation of the C#C bond to C=C | -38.5 | -28.7 |
| CC#CC1CCC1CN + [H][H] ⇌ CC#CCC(CC)CN | opening of the four-membered ring with hydrogen | -32.5 | -24.8 |
| CC#CC1CCC1CN + C ⇌ CC#CC1CCC1C + CN | exchange of groups with methane | 4.8 | 3.0 |
| CCc1cccc(Cc2ccccc2)c1 + ClCl ⇌ CCc1cccc(Cc2ccccc2Cl)c1 + Cl | chlorination of the aromatic ring | -30.2 | -29.3 |
| CCc1cccc(Cc2ccccc2)c1 + ClCl ⇌ CCc1cccc(C(Cl)c2ccccc2)c1 + Cl | chlorination of a saturated carbon | -28.2 | -27.4 |
| CCc1cccc(Cc2ccccc2)c1 + ClCl ⇌ CC(Cl)c1cccc(Cc2ccccc2)c1 + Cl | chlorination of a saturated carbon | -30.3 | -29.3 |
| CCc1cccc(Cc2ccccc2)c1 + O[N+](=O)[O-] ⇌ CCc1cccc(Cc2ccccc2)c1[N+](=O)[O-] + O | nitration of the aromatic ring with nitric acid | -28.4 | -26.1 |
| CC(=O)CC(C(=O)O)C(F)F + CN ⇌ CN=C(C)CC(C(=O)O)C(F)F + O | imine formation with methylamine | 0.1 | 1.5 |
| CC(=O)CC(C(=O)O)C(F)F + C#N ⇌ CC(O)(C#N)CC(C(=O)O)C(F)F | addition of hydrogen cyanide to the carbonyl group | -8.6 | 3.7 |
| CC(=O)CC(C(=O)O)C(F)F + NO ⇌ CC(CC(C(=O)O)C(F)F)=NO + O | oxime formation | -9.0 | -6.7 |
| CC(=O)CC(C(=O)O)C(F)F + C ⇌ CC=O + CCC(C(=O)O)C(F)F | exchange of groups with methane | 10.7 | 8.5 |
| O=C1CC(=O)N(C2CCC2)C(=O)N1 + [H][H] ⇌ CCC(C)N1C(=O)CC(=O)NC1=O | opening of the four-membered ring with hydrogen | -35.9 | -28.6 |
| O=C1CC(=O)N(C2CCC2)C(=O)N1 + [H][H] ⇌ CCCCN1C(=O)CC(=O)NC1=O | opening of the four-membered ring with hydrogen | -35.5 | -28.6 |
| O=C1CC(=O)N(C2CCC2)C(=O)N1 + ClCl ⇌ O=C1CC(=O)N(C2(Cl)CCC2)C(=O)N1 + Cl | chlorination of a saturated carbon | -29.6 | -28.3 |
| O=C1CC(=O)N(C2CCC2)C(=O)N1 + ClCl ⇌ O=C1NC(=O)N(C2CCC2)C(=O)C1Cl + Cl | chlorination of a saturated carbon | -21.2 | -20.2 |
| COCC=Cc1cccc(CN)c1 + O[N+](=O)[O-] ⇌ COCC=Cc1cc(CN)cc([N+](=O)[O-])c1 + O | nitration of the aromatic ring with nitric acid | -31.4 | -30.0 |
| COCC=Cc1cccc(CN)c1 + ClCl ⇌ COCC=Cc1cccc(C(N)Cl)c1 + Cl | chlorination of a saturated carbon | -33.9 | -32.9 |
| COCC=Cc1cccc(CN)c1 + [H][H] ⇌ COCCCc1cccc(CN)c1 | hydrogenation of the C=C bond | -28.1 | -18.8 |
| COCC=Cc1cccc(CN)c1 + Cl ⇌ COCC(Cl)Cc1cccc(CN)c1 | addition of hydrogen chloride to the C=C bond | -15.3 | -3.4 |
| CCC1CCN(O)C(=O)C1 + C ⇌ CC + CC1CCN(O)C(=O)C1 | exchange of groups with methane | 2.3 | 1.5 |
| CCC1CCN(O)C(=O)C1 + ClCl ⇌ CCC1CC(=O)N(O)C(Cl)C1 + Cl | chlorination of a saturated carbon | -31.3 | -30.6 |
| CCC1CCN(O)C(=O)C1 + ClCl ⇌ CCC1CC(=O)N(O)CC1Cl + Cl | chlorination of a saturated carbon | -29.5 | -28.8 |
| CCC(=O)N=[N+]=[N-] + ClCl ⇌ CC(Cl)C(=O)N=[N+]=[N-] + Cl | chlorination of a saturated carbon | -25.9 | -25.1 |
| CCC(=O)N=[N+]=[N-] + ClCl ⇌ [N-]=[N+]=NC(=O)CCCl + Cl | chlorination of a saturated carbon | -27.1 | -26.7 |
| CCC(=O)N=[N+]=[N-] + C ⇌ CC + CC(=O)N=[N+]=[N-] | exchange of groups with methane | 3.0 | 1.9 |
| CCC(=O)N=[N+]=[N-] + [H][H] ⇌ CCC(N)=O + N#N | reduction of the azide with hydrogen | -82.3 | -84.9 |